Heats of reaction, computed (isolated molecules, 298.15 K, ±0.9 kcal/mol)

reaction: type, ΔH (kcal/mol), Gibbs energy of reaction (kcal/mol)
- CC(=O)Oc1ccc2ccccc2n1 + O[N+](=O)[O-] = CC(=O)Oc1ccc2cccc([N+](=O)[O-])c2n1 + O: nitration of the aromatic ring with nitric acid, -23.7, -22.4
- CC(C)C(N)c1cn(C(=O)N(C(=O)O)C(C)C)c(Cl)n1 + ClCl = CC(C)C(N)c1cn(C(=O)N(C(=O)O)C(C)CCl)c(Cl)n1 + Cl: chlorination of a saturated carbon, -27.3, -25.8
- NC(=O)c1ccoc1 + ClCl = NC(=O)c1ccoc1Cl + Cl: chlorination of the aromatic ring, -27.2, -26.7
- CC(=O)Oc1cccc(C(=O)OC[N+](=O)[O-])c1 + ClCl = CC(=O)Oc1cc(Cl)cc(C(=O)OC[N+](=O)[O-])c1 + Cl: chlorination of the aromatic ring, -28.0, -27.3